**Tautomers, computed (gas phase, 298.15 K, machine-learned potential, ±0.4 kcal/mol)**

tautomer A,tautomer B,ΔH (A to B) (kcal/mol),ΔG (A to B) (kcal/mol)
OCCOC(O)=NCS,O=C(NCS)OCCO,-19.3,-19.5
N#CC(N)C(O)=NCO,N#CC(N)C(=O)NCO,-14.8,-14.9
N#CC(N)=C(O)NCO,N#CC(N)C(=O)NCO,-12.7,-12.5
N#CC(=N)C(O)NCO,N#CC(N)C(=O)NCO,-23.7,-23.9
C=CC(=CO)C(=O)OC,C=CC(C=O)C(=O)OC,6.1,4.4
[O-][N+](O)=CSCF,O=[N+]([O-])CSCF,-11.2,-11.2
N=C(O)C1(F)CCOC1,NC(=O)C1(F)CCOC1,-13.0,-13.3
CCC1=NOC(=S)C1,CCc1cc(S)on1,-5.7,-6.8
CCc1cc(=S)o[nH]1,CCc1cc(S)on1,-9.3,-10.5
OC1=C(CCl)CC1,O=C1CCC1CCl,-12.2,-12.6
OC1=CCC1CCl,O=C1CCC1CCl,-13.1,-13.8
NC(=O)C1=COC(=S)C1,NC(=O)c1coc(S)c1,-4.8,-4.5
N=C(O)C1=COC(=S)C1,NC(=O)c1coc(S)c1,-15.0,-16.0